Calculated bonds broken and formed (gas phase, 298.15 K, bond dissociation enthalpies in kJ/mol, machine-learned potential, ±3 kJ/mol):

N#CCCC(=O)C=C(O)C1CCC1 + chlorine (ClCl) -> O=C(C=C(O)C1CCC1)CCl + N#CCCl
Broken: C-C in N#CCCC(=O)C=C(O)C1CCC1 323.9, Cl-Cl in chlorine (ClCl) 242.0
Formed: C-Cl in O=C(C=C(O)C1CCC1)CCl 317.3, C-Cl in N#CCCl 297.3
ΔH = 565.9 - 614.6 = -48.7 kJ/mol